Calculated conformers (isolated molecules, atoms numbered as in the SMILES, hydrogens last, ±0.1 kcal/mol):

C#C[C@H]1CCC[C@@H](OC(F)(F)F)[C@H]1SC:

conformer	shape	energy above the lowest (kcal/mol)
1	C6-C7-O8-C9 -135°; C7-O8-C9-F10 -176°; C7-C13-S14-C15 -92°; C2 on C3 equatorial; O8 on C7 equatorial; S14 on C13 axial	0.00
2	C6-C7-O8-C9 -163°; C7-O8-C9-F10 -72°; C7-C13-S14-C15 -135°; C2 on C3 equatorial; O8 on C7 equatorial; S14 on C13 axial	0.50
3	C6-C7-O8-C9 -65°; C7-O8-C9-F10 -162°; C7-C13-S14-C15 -95°; C2 on C3 equatorial; O8 on C7 equatorial; S14 on C13 axial	1.04
4	C6-C7-O8-C9 -64°; C7-O8-C9-F10 -162°; C7-C13-S14-C15 -129°; C2 on C3 equatorial; O8 on C7 equatorial; S14 on C13 axial	1.45

C#C[C@H]1CCC[C@@H](OC(F)(F)F)[C@@H]1SC:

conformer	shape	energy above the lowest (kcal/mol)
1	C6-C7-O8-C9 -137°; C7-O8-C9-F10 -56°; C7-C13-S14-C15 82°; C2 on C3 axial; O8 on C7 axial; S14 on C13 axial	0.00
2	C6-C7-O8-C9 -139°; C7-O8-C9-F10 -56°; C7-C13-S14-C15 153°; C2 on C3 axial; O8 on C7 axial; S14 on C13 axial	0.25
3	C6-C7-O8-C9 -65°; C7-O8-C9-F10 -161°; C7-C13-S14-C15 79°; C2 on C3 axial; O8 on C7 axial; S14 on C13 axial	1.40
4	C6-C7-O8-C9 -65°; C7-O8-C9-F10 -40°; C7-C13-S14-C15 156°; C2 on C3 axial; O8 on C7 axial; S14 on C13 axial	1.61

C1CC[C@H]2CCC[C@H]3SCCC[C@@]23CC1:

conformer	shape	energy above the lowest (kcal/mol)
1	C3 on C4 equatorial; S9 on C8 equatorial; C12 on C13 axial; C14 on C13 equatorial; C7 on C8 axial; C14 on C13 axial; C4 on C13 equatorial	0.00
2	C3 on C4 equatorial; S9 on C8 equatorial; C12 on C13 axial; C14 on C13 equatorial; C7 on C8 axial; C14 on C13 axial; C4 on C13 equatorial	1.19
3	differs in other angles	5.24

C1CC[C@H]2CCC[C@@H]3SCCC[C@]23CC1:

conformer	shape	energy above the lowest (kcal/mol)
1	C3 on C4 axial; S9 on C8 equatorial; C12 on C13 axial; C14 on C13 equatorial; C7 on C8 axial; C14 on C13 axial; C4 on C13 equatorial	0.00
2	C3 on C4 axial; S9 on C8 equatorial; C12 on C13 axial; C14 on C13 equatorial; C7 on C8 axial; C14 on C13 axial; C4 on C13 equatorial	0.93
3	differs in other angles	1.92
4	C3 on C4 axial; S9 on C8 equatorial; C12 on C13 axial; C14 on C13 equatorial; C7 on C8 axial; C14 on C13 axial; C4 on C13 equatorial	1.99
5	differs in other angles	5.68